Conformers (calculated, gas phase, atoms numbered as in the SMILES, hydrogens last, ±0.4 kJ/mol):

CO[C@@H]1[C@H](O)[C@@H](O)[C@@H]1/C(=N/c1ncc[nH]1)Sc1n[nH]c(CCO)n1:

{"conformer": "1", "shape": "C1-O2-C3-C4 -172°; C3-C4-O5-H30 -29°; C4-C6-O7-H32 143°; C6-C8-C9-N10 -52°; C9-N10-C11-N12 27°; hydrogen bond O5-H···O2 2.13 Å; hydrogen bond O7-H···N24 2.05 Å; hydrogen bond N19-H···O23 2.16 Å", "relative_energy_kj_per_mol": 0.0}
{"conformer": "2", "shape": "C1-O2-C3-C4 -91°; C3-C4-O5-H30 -170°; C4-C6-O7-H32 178°; C6-C8-C9-N10 15°; C9-N10-C11-N12 -5°; hydrogen bond N19-H···O23 2.18 Å", "relative_energy_kj_per_mol": 10.3}
{"conformer": "3", "shape": "C1-O2-C3-C4 -151°; C3-C4-O5-H30 -29°; C4-C6-O7-H32 -137°; C6-C8-C9-N10 -103°; C9-N10-C11-N12 4°; hydrogen bond O5-H···O2 2.09 Å; hydrogen bond O7-H···O23 2.07 Å; hydrogen bond O23-H···N24 1.98 Å", "relative_energy_kj_per_mol": 12.5}
{"conformer": "4", "shape": "C1-O2-C3-C4 -146°; C3-C4-O5-H30 -30°; C4-C6-O7-H32 -178°; C6-C8-C9-N10 -124°; C9-N10-C11-N12 -26°; hydrogen bond O5-H···O2 2.12 Å; hydrogen bond O7-H···N24 2.10 Å", "relative_energy_kj_per_mol": 17.0}
{"conformer": "5", "shape": "C1-O2-C3-C4 -89°; C3-C4-O5-H30 -162°; C4-C6-O7-H32 62°; C6-C8-C9-N10 137°; C9-N10-C11-N12 -38°; hydrogen bond O23-H···N24 1.99 Å", "relative_energy_kj_per_mol": 28.4}

CC(=O)C(=O)C[S@@](C)=O:

{"conformer": "1", "shape": "C1-C2-C4-O5 -31°; C2-C4-C6-S7 -85°; C4-C6-S7-C8 -76°", "relative_energy_kj_per_mol": 0.0}
{"conformer": "2", "shape": "C1-C2-C4-O5 30°; C2-C4-C6-S7 68°; C4-C6-S7-C8 -111°", "relative_energy_kj_per_mol": 4.1}
{"conformer": "3", "shape": "C1-C2-C4-O5 -4°; C2-C4-C6-S7 89°; C4-C6-S7-C8 77°", "relative_energy_kj_per_mol": 9.0}

CC(=O)OC(C)(C)CC1CC1:

{"conformer": "1", "shape": "C1-C2-O4-C5 -177°; C2-O4-C5-C6 179°; O4-C5-C8-C9 51°; C5-C8-C9-C10 -92°", "relative_energy_kj_per_mol": 0.0}
{"conformer": "2", "shape": "C1-C2-O4-C5 -179°; C2-O4-C5-C6 62°; O4-C5-C8-C9 -52°; C5-C8-C9-C10 -90°", "relative_energy_kj_per_mol": 1.9}
{"conformer": "3", "shape": "C1-C2-O4-C5 180°; C2-O4-C5-C6 -63°; O4-C5-C8-C9 -63°; C5-C8-C9-C10 -163°", "relative_energy_kj_per_mol": 1.9}
{"conformer": "4", "shape": "C1-C2-O4-C5 179°; C2-O4-C5-C6 -177°; O4-C5-C8-C9 174°; C5-C8-C9-C10 157°", "relative_energy_kj_per_mol": 2.6}
{"conformer": "5", "shape": "C1-C2-O4-C5 179°; C2-O4-C5-C6 -62°; O4-C5-C8-C9 180°; C5-C8-C9-C10 159°", "relative_energy_kj_per_mol": 3.6}

O=CC(C=O)CCF:

{"conformer": "1", "shape": "O1-C2-C3-C4 3°; C2-C3-C4-O5 -124°; C2-C3-C6-C7 -162°; C3-C6-C7-F8 61°", "relative_energy_kj_per_mol": 0.0}
{"conformer": "2", "shape": "O1-C2-C3-C4 125°; C2-C3-C4-O5 -129°; C2-C3-C6-C7 -71°; C3-C6-C7-F8 -59°", "relative_energy_kj_per_mol": 0.5}
{"conformer": "3", "shape": "O1-C2-C3-C4 -12°; C2-C3-C4-O5 -141°; C2-C3-C6-C7 63°; C3-C6-C7-F8 -61°", "relative_energy_kj_per_mol": 1.7}
{"conformer": "4", "shape": "O1-C2-C3-C4 127°; C2-C3-C4-O5 62°; C2-C3-C6-C7 -74°; C3-C6-C7-F8 -177°", "relative_energy_kj_per_mol": 6.6}
{"conformer": "5", "shape": "O1-C2-C3-C4 130°; C2-C3-C4-O5 -18°; C2-C3-C6-C7 -179°; C3-C6-C7-F8 54°", "relative_energy_kj_per_mol": 6.8}